## Calculated geometry (gas phase, Å, at the energy minimum)

24
C11H11NO
H 3.908 1.543 -0.812
H 1.015 -1.551 1.370
C -2.379 1.889 2.175
C -1.580 -1.165 0.598
O -0.621 -3.181 0.804
H 3.658 0.653 -2.308
H 0.581 1.687 -2.327
C 2.042 -0.226 0.040
C -2.821 -0.312 0.736
C 0.916 -0.849 0.557
H -1.420 0.629 -1.397
C -2.587 0.896 1.526
C 3.180 1.321 -1.591
H -3.595 -0.922 1.197
H -2.195 2.764 2.748
H -0.947 -4.038 1.086
C 1.948 0.685 -1.013
C 0.683 0.974 -1.519
H -3.181 -0.025 -0.254
C -0.451 0.370 -0.993
H 3.013 -0.451 0.461
C -0.351 -0.562 0.042
N -1.754 -2.376 0.982
H 2.938 2.247 -2.109
SMILES: C#CC/C(=N/O)c1ccc(C)cc1

25
C11H11NO2
C 1.099 -0.314 -1.364
C -0.964 -1.553 -1.464
H -2.823 -3.349 -0.733
N 2.601 1.646 -0.054
C 0.437 2.338 2.367
O -1.728 -2.389 -2.212
C -1.310 -1.084 -0.203
C 0.251 -1.164 -2.040
C -2.967 -2.790 -1.660
H -3.431 -3.432 -2.402
C 1.668 1.092 0.629
H 4.026 2.824 0.081
H -1.181 3.879 2.743
C -0.427 3.154 2.567
O 3.395 2.497 0.725
H -3.610 -1.930 -1.469
C 1.472 1.338 2.107
H 1.196 0.399 2.588
H 2.413 1.672 2.536
H -2.240 -1.366 0.264
C 0.766 0.174 -0.090
H -0.741 0.146 1.442
C -0.442 -0.226 0.472
H 0.504 -1.547 -3.018
H 2.036 -0.016 -1.811
SMILES: C#CC/C(=N\O)c1ccc(OC)cc1

19
C7H9NO2
H 0.573 3.615 -0.288
H 1.311 0.023 -1.037
H 0.786 -2.482 3.609
C 0.183 -2.134 2.808
O -0.072 -0.978 -2.575
N -0.846 -1.450 -1.501
C 0.558 0.136 -0.259
H 1.058 0.006 0.705
C -0.517 -1.751 1.905
H 1.480 2.593 -1.428
C -1.342 -1.268 0.797
H -0.414 -1.494 -3.307
C 1.038 2.645 -0.433
C 0.011 1.555 -0.295
H -1.897 -0.384 1.119
O -1.174 1.785 -0.204
H -2.061 -2.028 0.500
C -0.520 -0.888 -0.403
H 1.844 2.500 0.287
SMILES: C#CC/C(CC(C)=O)=N/O